**Conformers, calculated (isolated molecules, atoms numbered as in the SMILES, hydrogens last, from a machine-learned potential, ±0.1 kcal/mol)**

OCC[C@@H]1C[C@@H]2CCO[C@@H]3CCCCN[C@@]123:

conformer	shape	energy above the lowest (kcal/mol)
1	H17-O1-C2-C3 -64°; O1-C2-C3-C4 -63°; C2-C3-C4-C5 -68°	0.00
2	H17-O1-C2-C3 -50°; O1-C2-C3-C4 75°; C2-C3-C4-C5 16°; hydrogen bond O1-H···O9 1.84 Å	0.33
3	H17-O1-C2-C3 -178°; O1-C2-C3-C4 -179°; C2-C3-C4-C5 -67°	0.51
4	H17-O1-C2-C3 -63°; O1-C2-C3-C4 -61°; C2-C3-C4-C5 -61°	0.91

OCC[C@@H]1C[C@@H]2CCSC[C@@]23SCC[C@H]3C1:

conformer	shape	energy above the lowest (kcal/mol)
1	H17-O1-C2-C3 176°; O1-C2-C3-C4 56°; C2-C3-C4-C5 -178°; C3 on C4 equatorial; C7 on C6 equatorial; C10 on C11 axial; S12 on C11 equatorial; C14 on C15 axial; C5 on C6 axial; S12 on C11 axial; C15 on C11 equatorial	0.00
2	H17-O1-C2-C3 63°; O1-C2-C3-C4 55°; C2-C3-C4-C5 -177°; C3 on C4 equatorial; C7 on C6 equatorial; C10 on C11 axial; S12 on C11 equatorial; C14 on C15 axial; C5 on C6 axial; S12 on C11 axial; C15 on C11 equatorial	0.27
3	H17-O1-C2-C3 -178°; O1-C2-C3-C4 -175°; C2-C3-C4-C5 -65°; C3 on C4 equatorial; C7 on C6 equatorial; C10 on C11 axial; S12 on C11 equatorial; C14 on C15 axial; C5 on C6 axial; S12 on C11 axial; C15 on C11 equatorial	0.79
4	H17-O1-C2-C3 -59°; O1-C2-C3-C4 177°; C2-C3-C4-C5 -174°; C3 on C4 equatorial; C7 on C6 equatorial; C10 on C11 axial; S12 on C11 equatorial; C14 on C15 axial; C5 on C6 axial; S12 on C11 axial; C15 on C11 equatorial	0.87
5	H17-O1-C2-C3 60°; O1-C2-C3-C4 177°; C2-C3-C4-C5 61°; C3 on C4 equatorial; C7 on C6 equatorial; C10 on C11 axial; S12 on C11 equatorial; C14 on C15 axial; C5 on C6 axial; S12 on C11 axial; C15 on C11 equatorial	1.97